Proton affinities (calculated, gas phase, 298.15 K, machine-learned potential, ±0.5 kcal/mol)

C=Cc1nc2ccc(C(=O)O)cc2[nH]1

ion formed: atom, proton affinity (kcal/mol)
C=Cc1[nH]c2cc(C(=O)O)ccc2[nH+]1: N, 226.6
C=Cc1nc2ccc(C(O)=[OH+])cc2[nH]1: O, 205.3

COC(C[Si](C)(C)C)=NCSC

COC(C[Si](C)(C)C)=[NH+]CSC: N, 234.4
COC(C[Si](C)(C)C)=NC[SH+]C: S, 209.6

C[Si](C)(C)CP(=O)(O)O

C[Si](C)(C)CP(O)(O)=[OH+]: O, 212.7
C[Si](C)(C)CP(=O)(O)[OH2+]: O, 180.2

CN(C)C=CS

C[NH+](C)C=CS: N, 221.4
CN(C)C=C[SH2+]: S, 204.4

CC(C)(C)COc1ccccc1

CC(C)(C)C[OH+]c1ccccc1: O, 194.5

CC(C)(C)c1ccc2cc(C#N)oc2c1

CC(C)(C)c1ccc2cc(C#[NH+])oc2c1: N, 194.7